Conformers (computed, gas phase, atoms numbered as in the SMILES, hydrogens last, machine-learned potential, ±0.004 eV)

**CC(=O)[C@H]1C[C@H]2CCCN[C@H]2C1**

conformer: shape | ΔE (eV)
1: C1-C2-C4-C5 44°; C5 on C6 axial; C12 on C11 equatorial | 0.000
2: C1-C2-C4-C5 -162°; C5 on C6 axial; C12 on C11 equatorial | 0.016
3: C1-C2-C4-C5 -75°; C5 on C6 axial; C12 on C11 equatorial | 0.026
4: C1-C2-C4-C5 80°; C5 on C6 equatorial; C12 on C11 axial | 0.072
5: C1-C2-C4-C5 169°; C5 on C6 equatorial; C12 on C11 axial | 0.082

**CC(=O)[C@H]1C[C@H]2CCCN[C@@H]2C1**

1: C1-C2-C4-C5 74°; C5 on C6 equatorial; C12 on C11 equatorial | 0.000
2: C1-C2-C4-C5 158°; C5 on C6 equatorial; C12 on C11 equatorial | 0.016
3: C1-C2-C4-C5 72°; C5 on C6 equatorial; C12 on C11 equatorial | 0.056
4: C1-C2-C4-C5 -71°; C5 on C6 equatorial; C12 on C11 equatorial | 0.083
5: C1-C2-C4-C5 -78°; C5 on C6 equatorial; C12 on C11 equatorial | 0.106

**CC(=O)[C@H]1C[C@@H]2CCCN[C@H]2C1**

1: C1-C2-C4-C5 173°; C5 on C6 equatorial; C12 on C11 equatorial | 0.000
2: C1-C2-C4-C5 86°; C5 on C6 equatorial; C12 on C11 equatorial | 0.018
3: C1-C2-C4-C5 168°; C5 on C6 equatorial; C12 on C11 equatorial | 0.022
4: C1-C2-C4-C5 73°; C5 on C6 equatorial; C12 on C11 equatorial | 0.047
5: C1-C2-C4-C5 -49°; C5 on C6 equatorial; C12 on C11 equatorial | 0.058